Conformers (calculated, isolated molecules, atoms numbered as in the SMILES, hydrogens last, ±0.004 eV)

C[Si](C)(C)/C=N/OC(=O)C[N+](=O)[O-]:

conformer	shape	relative energy (eV)
1	C1-Si2-C5-N6 116°; C5-N6-O7-C8 174°; N6-O7-C8-O9 177°; O7-C8-C10-N11 -61°; C8-C10-N11-O12 -28°	0.000
2	C1-Si2-C5-N6 -2°; C5-N6-O7-C8 179°; N6-O7-C8-O9 180°; O7-C8-C10-N11 -180°; C8-C10-N11-O12 -90°	0.041
3	C1-Si2-C5-N6 0°; C5-N6-O7-C8 -180°; N6-O7-C8-O9 0°; O7-C8-C10-N11 4°; C8-C10-N11-O12 87°	0.064

COCC(=O)CC(=O)[C@H]1CO1:

conformer	shape	relative energy (eV)
1	C1-O2-C3-C4 169°; O2-C3-C4-O5 162°; C3-C4-C6-C7 -53°; C4-C6-C7-O8 -30°; C6-C7-C9-C10 -54°	0.000
2	C1-O2-C3-C4 77°; O2-C3-C4-O5 -153°; C3-C4-C6-C7 -166°; C4-C6-C7-O8 -114°; C6-C7-C9-C10 -75°	0.068
3	C1-O2-C3-C4 -178°; O2-C3-C4-O5 -166°; C3-C4-C6-C7 163°; C4-C6-C7-O8 -84°; C6-C7-C9-C10 -46°	0.087
4	C1-O2-C3-C4 -180°; O2-C3-C4-O5 -172°; C3-C4-C6-C7 176°; C4-C6-C7-O8 -97°; C6-C7-C9-C10 -65°	0.090
5	C1-O2-C3-C4 77°; O2-C3-C4-O5 -152°; C3-C4-C6-C7 151°; C4-C6-C7-O8 -82°; C6-C7-C9-C10 -46°	0.107